**Geometry (computed, isolated molecules, Å, at the energy minimum)**

22
C8H10N2O2
C -0.659 -0.106 -0.405
H -1.360 -1.165 -2.128
H 0.763 -2.274 -2.697
H -1.300 1.294 -1.906
H -0.617 2.927 1.998
C -1.009 1.159 -0.872
C -0.612 -1.281 -1.344
O 2.751 -0.874 -0.989
C 0.739 -1.413 -2.034
H 0.406 1.447 3.609
C -0.268 0.816 1.804
N 1.816 -1.656 -1.025
H 0.623 -0.177 3.329
H 1.025 -0.509 -2.561
H -0.023 -1.255 1.291
N 0.046 0.628 3.149
H -0.826 -2.208 -0.815
C -0.294 -0.271 0.928
O 1.682 -2.629 -0.296
C -0.991 2.243 -0.002
H -1.268 3.225 -0.359
C -0.623 2.079 1.326
SMILES: Nc1cccc(CC[N+](=O)[O-])c1

42
C12H23ClN4S2
H 0.034 4.278 -2.559
H -1.452 -2.239 -1.877
N -0.350 -1.814 2.151
C 0.132 -0.476 1.822
H -1.518 -2.921 3.442
H 1.382 -2.024 0.472
C 2.820 0.351 -1.470
N 0.588 -1.980 -1.409
H 0.581 3.854 -0.300
H 3.190 1.208 -0.905
C -2.501 -0.435 0.110
H -4.140 -1.321 1.127
H -2.721 -2.361 1.046
C 1.112 3.342 -1.106
H 1.625 1.347 0.579
H 2.164 3.302 -0.811
H -0.871 -1.457 4.209
H 1.121 -0.279 2.252
H -3.158 -0.616 -0.742
H 0.666 -1.385 -2.228
H -0.460 1.964 -1.557
H -0.035 1.835 0.819
H 3.600 0.075 -2.177
H 1.449 3.667 -3.081
H 0.410 -2.461 2.300
C 0.571 1.912 -1.199
Cl -2.825 1.296 0.508
H -0.966 -2.762 -0.254
N 1.005 4.148 -2.308
C 0.616 1.243 0.169
C -3.055 -1.339 1.220
C -1.260 -1.876 3.272
H -0.560 0.245 2.257
S -2.757 -0.914 2.949
N 2.563 -0.771 -0.573
S 1.453 0.968 -2.485
C -0.821 -2.002 -1.021
C 1.233 -1.261 -0.294
H 3.117 -1.564 -0.861
C -1.092 -0.595 -0.458
H -1.099 0.052 -1.339
C 0.207 -0.232 0.311
SMILES: NC[C@@H]1C[C@@]23CNCSC[C@@H](Cl)[C@@H]2CN[C@H]3NCS1

27
C7H13N3O3S
O 1.961 -1.947 -1.655
C -0.549 -1.953 0.001
C 1.151 0.072 -2.657
C -0.891 0.218 -1.255
N -1.891 1.223 0.717
H -0.957 2.958 0.059
N -2.047 0.619 -0.566
C -0.147 -0.896 -0.971
O 0.800 0.847 2.016
S -0.178 1.153 -2.521
H 1.921 0.219 -3.394
H -1.100 2.764 1.803
H -2.644 1.215 -1.120
H -1.631 -1.927 0.138
C 0.602 1.787 0.970
N 0.040 -1.731 1.327
H 0.223 0.082 1.851
C -0.853 2.242 0.877
H 1.214 2.654 1.219
C 1.045 -0.949 -1.758
H 1.988 -2.206 -0.723
H -1.791 0.481 1.396
H 1.786 -1.004 1.490
H -0.216 -2.506 1.930
H -0.263 -2.934 -0.389
H 0.962 1.389 0.020
O 1.466 -1.870 1.196
SMILES: OCCNNc1scc(O)c1CNO